# Isomers, calculated (gas phase, 298.15 K)

## C6H9NO2S (±0.02 eV)

isomer: relative enthalpy (eV)
C#CCOC(=O)[C@@H](N)SC: 0.215
C#CCS(=O)(=O)NCC=C: 1.126
C#C[C@@H](N)C(=O)OCSC: 0.278
C#CCN[C@@H](SC)C(=O)O: 0.000
C#CCNS(=O)(=O)CC=C: 1.079

## C9H10BrNO (±0.02 eV)

Nc1ccc(/C=C(\O)CBr)cc1: 0.267
COc1ccc(C/N=C\Br)cc1: 1.064
O/N=C(\Br)CCc1ccccc1: 1.529
Cc1ccc(/C(CBr)=N/O)cc1: 1.427
Nc1ccc(/C=C\OCBr)cc1: 0.848
C=C[C@@H](N/C=C\Br)c1ccco1: 2.117
Nc1ccc(CC(=O)CBr)cc1: 0.000
COc1ccc(/C=N/CBr)cc1: 0.978

## C11H14N2O (±0.01 eV)

CN(C)/C=C/C(=O)Cc1ccncc1: 0.000
CN(C)/C=C\C(=O)Cc1ccncc1: 0.201